Molecules relaxed and distorted: calculated positions (Å); atoms in the order of the SMILES, hydrogens last

# CO[C@](O)(CBr)CC#N

Relaxed:
17
positions
C 2.029 0.338 0.251
O 0.725 0.427 0.808
C -0.328 0.347 -0.104
O -0.284 1.358 -1.068
C -1.600 0.400 0.729
Br -1.816 2.138 1.558
C -0.300 -0.949 -0.929
C -0.231 -2.141 -0.090
N -0.181 -3.078 0.585
H 2.270 -0.689 -0.029
H 2.711 0.657 1.032
H 2.134 0.994 -0.613
H -0.468 2.191 -0.615
H -2.473 0.253 0.104
H -1.563 -0.330 1.530
H 0.562 -0.920 -1.594
H -1.190 -0.993 -1.554

0.999 eV higher:
17
positions
C 1.995 0.354 0.241
O 0.708 0.458 0.808
C -0.373 0.365 -0.029
O -0.280 1.406 -1.001
C -1.563 0.435 0.717
Br -1.844 2.092 1.585
C -0.323 -0.994 -0.870
C -0.245 -2.177 -0.067
N -0.103 -3.069 0.607
H 2.257 -0.769 -0.065
H 2.762 0.645 1.078
H 2.132 0.957 -0.642
H -0.431 2.199 -0.632
H -2.522 0.307 0.133
H -1.576 -0.325 1.528
H 0.530 -0.872 -1.554
H -1.180 -0.935 -1.592

# CC(=O)C[C@H](CCl)c1ccccc1

3.641 eV higher:
26
positions
C -3.435 1.556 1.319
C -2.681 0.953 0.194
O -3.194 0.671 -0.840
C -1.127 0.492 0.561
C -0.611 -0.176 -0.545
C -1.058 -1.662 -0.573
Cl -0.907 -2.529 0.826
C 0.912 -0.067 -0.501
C 1.718 -0.397 0.796
C 2.975 -0.286 0.850
C 3.816 -0.273 -0.376
C 3.128 -0.287 -1.540
C 1.715 -0.184 -1.583
H -3.630 0.807 2.001
H -4.270 1.799 0.876
H -2.784 2.341 1.779
H -1.080 0.045 1.466
H -0.692 1.369 0.601
H -0.731 0.170 -1.523
H -0.556 -2.254 -1.374
H -2.133 -1.668 -0.814
H 1.215 -0.531 1.696
H 3.544 -0.465 1.700
H 4.828 -0.282 -0.197
H 3.805 -0.154 -2.493
H 1.312 -0.279 -2.570

Relaxed:
26
positions
C -3.419 1.574 1.328
C -2.643 0.919 0.216
O -3.151 0.663 -0.854
C -1.192 0.606 0.516
C -0.507 -0.222 -0.564
C -1.068 -1.639 -0.651
Cl -0.917 -2.545 0.889
C 1.000 -0.217 -0.445
C 1.652 -0.308 0.785
C 3.041 -0.325 0.852
C 3.801 -0.249 -0.311
C 3.162 -0.158 -1.542
C 1.774 -0.143 -1.604
H -3.590 0.841 2.118
H -4.372 1.933 0.954
H -2.848 2.393 1.765
H -1.142 0.112 1.489
H -0.675 1.562 0.637
H -0.765 0.226 -1.526
H -0.529 -2.217 -1.396
H -2.125 -1.616 -0.893
H 1.077 -0.376 1.698
H 3.529 -0.397 1.814
H 4.880 -0.258 -0.256
H 3.742 -0.094 -2.451
H 1.281 -0.064 -2.565

# N/C=C(\c1ccco1)C1CC1

Relaxed:
22
positions
N -0.757 -0.360 -2.716
C -1.225 -0.126 -1.441
C -0.510 0.176 -0.335
C 0.935 0.247 -0.282
C 1.786 0.516 0.751
C 3.111 0.442 0.222
C 2.981 0.134 -1.089
O 1.663 0.010 -1.419
C -1.201 0.508 0.941
C -1.172 -0.472 2.084
C -2.457 -0.206 1.350
H 0.227 -0.541 -2.810
H -1.346 -0.921 -3.303
H -2.303 -0.138 -1.355
H 1.494 0.731 1.763
H 4.037 0.598 0.747
H 3.682 -0.025 -1.887
H -1.144 1.551 1.235
H -1.067 -0.088 3.087
H -0.684 -1.417 1.896
H -3.219 0.368 1.855
H -2.828 -0.986 0.705

1.077 eV higher:
22
positions
N -0.757 -0.360 -2.716
C -1.225 -0.126 -1.441
C -0.510 0.176 -0.335
C 0.935 0.247 -0.282
C 1.786 0.516 0.751
C 3.111 0.442 0.222
C 2.981 0.134 -1.089
O 1.663 0.010 -1.419
C -1.201 0.508 0.941
C -1.172 -0.472 2.084
C -2.457 -0.206 1.350
H 0.227 -0.541 -2.810
H -1.346 -0.921 -3.303
H -2.303 -0.138 -1.355
H 1.494 0.731 1.763
H 4.313 0.646 0.904
H 3.682 -0.025 -1.887
H -1.144 1.551 1.235
H -1.067 -0.088 3.087
H -0.684 -1.417 1.896
H -3.219 0.368 1.855
H -2.828 -0.986 0.705

# CO/C(CCl)=N\CSC

0.235 eV higher:
19
positions
C 1.342 2.255 -0.594
O 1.255 0.883 -0.266
C 0.304 0.092 -0.835
C -0.292 0.546 -2.167
Cl 0.869 0.551 -3.446
N -0.012 -1.041 -0.350
C 0.579 -1.394 0.902
S -0.296 -0.618 2.319
C -1.798 -1.567 2.210
H 1.500 2.433 -1.664
H 0.383 2.775 -0.286
H 2.102 2.674 -0.010
H -1.072 -0.179 -2.379
H -0.720 1.503 -2.103
H 0.560 -2.494 1.039
H 1.637 -1.080 1.004
H -1.652 -2.638 2.359
H -2.465 -1.204 2.977
H -2.291 -1.406 1.207

Relaxed:
19
positions
C 1.305 2.260 -0.588
O 1.259 0.875 -0.253
C 0.334 0.087 -0.842
C -0.299 0.523 -2.127
Cl 0.895 0.543 -3.459
N -0.002 -1.035 -0.355
C 0.595 -1.403 0.917
S -0.266 -0.654 2.320
C -1.816 -1.566 2.199
H 1.499 2.409 -1.648
H 0.379 2.753 -0.296
H 2.125 2.670 -0.007
H -1.066 -0.196 -2.385
H -0.722 1.522 -2.068
H 0.538 -2.483 1.022
H 1.634 -1.087 1.006
H -1.647 -2.629 2.358
H -2.471 -1.188 2.980
H -2.277 -1.404 1.228

# C[C@H]1C(=O)NC(=O)[C@H]1c1ccc([N+](=O)[O-])cc1

Relaxed:
27
positions
C 1.280 1.894 0.388
C 2.104 0.609 0.384
C 2.876 0.529 1.691
O 3.780 1.236 2.050
N 2.312 -0.487 2.446
C 1.316 -1.197 1.801
O 0.650 -2.065 2.301
C 1.280 -0.702 0.360
C -0.093 -0.607 -0.246
C -1.230 -0.371 0.525
C -2.474 -0.221 -0.073
C -2.562 -0.312 -1.453
N -3.874 -0.149 -2.092
O -4.830 0.084 -1.369
O -3.925 -0.252 -3.309
C -1.454 -0.555 -2.250
C -0.222 -0.703 -1.633
H 0.560 1.897 1.207
H 1.943 2.747 0.510
H 0.729 2.002 -0.544
H 2.821 0.644 -0.435
H 2.597 -0.687 3.391
H 1.846 -1.451 -0.201
H -1.154 -0.321 1.601
H -3.363 -0.040 0.508
H -1.570 -0.626 -3.320
H 0.654 -0.896 -2.239

0.669 eV higher:
27
positions
C 1.298 1.897 0.397
C 2.096 0.609 0.374
C 2.863 0.560 1.688
O 3.778 1.224 2.047
N 2.305 -0.481 2.404
C 1.297 -1.187 1.841
O 0.647 -2.033 2.291
C 1.314 -0.697 0.398
C -0.098 -0.650 -0.226
C -1.232 -0.396 0.520
C -2.441 -0.250 -0.090
C -2.610 -0.330 -1.433
N -3.854 -0.147 -2.102
O -4.847 0.087 -1.339
O -3.945 -0.266 -3.286
C -1.442 -0.571 -2.238
C -0.219 -0.725 -1.632
H 0.574 1.907 1.224
H 1.949 2.766 0.519
H 0.693 2.027 -0.539
H 2.837 0.664 -0.416
H 2.640 -0.692 3.364
H 1.815 -1.468 -0.164
H -1.184 -0.321 1.609
H -3.395 -0.064 0.525
H -1.547 -0.610 -3.327
H 0.658 -0.911 -2.229

# CC(=O)N/C=C\C(=O)CC=O

Relaxed:
20
positions
C -2.161 2.925 0.569
C -1.037 2.279 1.329
O -0.683 2.624 2.434
N -0.441 1.212 0.669
C 0.558 0.481 1.234
C 1.175 -0.559 0.623
C 0.828 -0.996 -0.716
O -0.062 -0.473 -1.388
C 1.579 -2.175 -1.296
C 0.624 -3.322 -1.548
O 0.867 -4.463 -1.250
H -2.289 3.942 0.927
H -3.077 2.368 0.762
H -1.979 2.922 -0.503
H -0.725 0.934 -0.264
H 0.829 0.800 2.231
H 1.954 -1.080 1.157
H 1.963 -1.861 -2.269
H 2.399 -2.518 -0.671
H -0.325 -3.040 -2.030

3.723 eV higher:
20
positions
C -2.064 2.946 0.595
C -0.912 2.360 1.315
O -0.637 2.642 2.481
N -0.367 1.323 0.606
C 0.481 0.442 1.226
C 1.144 -0.459 0.619
C 0.913 -0.956 -0.672
O -0.087 -0.495 -1.505
C 1.569 -2.280 -1.420
C 0.656 -3.405 -1.526
O 0.931 -4.510 -1.293
H -2.291 3.913 0.924
H -3.022 2.292 0.762
H -1.926 2.952 -0.506
H -0.739 0.902 -0.108
H 0.949 0.772 2.254
H 1.970 -1.128 1.392
H 1.975 -1.770 -2.274
H 2.402 -2.441 -0.683
H -0.417 -2.983 -2.074

# C#CC/C=C\C=C\CC=C

0.495 eV higher:
22
positions
C 0.034 -0.834 -4.827
C 0.668 -0.364 -3.943
C 1.419 0.203 -2.817
C 0.710 1.367 -2.164
C 0.261 1.371 -0.904
C 0.452 0.344 0.094
C -0.054 0.519 1.381
C 0.072 -0.524 2.461
C -1.327 -0.968 2.874
C -1.791 -0.814 4.052
H -0.541 -1.244 -5.629
H 2.433 0.588 -3.199
H 1.625 -0.630 -2.082
H 0.550 2.195 -2.792
H -0.236 2.308 -0.629
H 0.909 -0.531 -0.185
H -0.548 1.447 1.657
H 0.617 -0.155 3.302
H 0.610 -1.389 2.051
H -1.931 -1.409 2.126
H -2.799 -1.165 4.388
H -1.182 -0.395 4.871

Relaxed:
22
positions
C 0.026 -0.814 -4.842
C 0.675 -0.367 -3.930
C 1.439 0.201 -2.817
C 0.715 1.352 -2.174
C 0.289 1.408 -0.904
C 0.420 0.370 0.105
C -0.031 0.518 1.358
C 0.053 -0.534 2.422
C -1.312 -0.976 2.868
C -1.784 -0.824 4.104
H -0.543 -1.210 -5.644
H 2.401 0.550 -3.201
H 1.656 -0.583 -2.094
H 0.523 2.198 -2.821
H -0.216 2.312 -0.583
H 0.893 -0.565 -0.167
H -0.516 1.450 1.637
H 0.597 -0.147 3.288
H 0.613 -1.388 2.037
H -1.938 -1.427 2.107
H -2.778 -1.149 4.372
H -1.182 -0.372 4.881